Relaxed molecules: computed positions (Å); atoms in the order of the SMILES, hydrogens last

# CC(=O)NCC(=O)OCc1cccs1

C1: at (1.713, -2.171, 3.892)
C2: at (0.559, -1.311, 3.442)
O3: at (-0.441, -1.148, 4.120)
N4: at (0.704, -0.712, 2.235)
C5: at (-0.318, 0.157, 1.723)
C6: at (0.157, 0.768, 0.433)
O7: at (1.210, 0.511, -0.097)
O8: at (-0.744, 1.630, -0.042)
C9: at (-0.419, 2.229, -1.320)
C10: at (-0.787, 1.338, -2.455)
C11: at (0.005, 0.416, -3.085)
C12: at (-0.685, -0.289, -4.107)
C13: at (-1.986, 0.111, -4.229)
S14: at (-2.376, 1.340, -3.108)
H15: at (2.462, -2.316, 3.116)
H16: at (1.325, -3.135, 4.209)
H17: at (2.180, -1.699, 4.754)
H18: at (1.528, -0.836, 1.673)
H19: at (-1.249, -0.380, 1.533)
H20: at (-0.558, 0.949, 2.433)
H21: at (-0.990, 3.152, -1.331)
H22: at (0.645, 2.449, -1.343)
H23: at (1.035, 0.250, -2.808)
H24: at (-0.239, -1.055, -4.723)
H25: at (-2.730, -0.250, -4.918)

Double bonds: C2=O3, C6=O7
Aromatic bonds: C10:C11, C10:S14, C11:C12, C12:C13, C13:S14

# C=C[C@H](C)N/C=C\C1CC1

C1: at (-0.963, 3.540, -0.550)
C2: at (-0.897, 2.360, -1.164)
C3: at (0.212, 1.371, -0.970)
C4: at (0.978, 1.166, -2.269)
N5: at (-0.340, 0.084, -0.559)
C6: at (-0.979, 0.003, 0.671)
C7: at (-1.016, -1.094, 1.443)
C8: at (-0.313, -2.353, 1.093)
C9: at (1.196, -2.351, 0.974)
C10: at (0.526, -3.040, 2.130)
H11: at (-0.203, 3.843, 0.160)
H12: at (-1.770, 4.231, -0.742)
H13: at (-1.670, 2.059, -1.864)
H14: at (0.900, 1.769, -0.211)
H15: at (1.773, 0.431, -2.134)
H16: at (1.426, 2.101, -2.598)
H17: at (0.304, 0.806, -3.047)
H18: at (0.295, -0.686, -0.716)
H19: at (-1.505, 0.902, 0.962)
H20: at (-1.613, -1.064, 2.344)
H21: at (-0.824, -3.012, 0.401)
H22: at (1.654, -2.969, 0.216)
H23: at (1.702, -1.420, 1.181)
H24: at (0.594, -2.562, 3.096)
H25: at (0.534, -4.120, 2.149)

Double bonds: C1=C2, C6=C7

C3 [C@H]: H14, C4, N5 anticlockwise seen from C2
C6=C7 Z: N5 and C8 on the same side

# CC#C[C@H](N)CN

C1: at (2.373, 1.939, -1.459)
C2: at (1.310, 1.247, -0.736)
C3: at (0.428, 0.683, -0.134)
C4: at (-0.616, -0.055, 0.591)
N5: at (-0.154, -0.664, 1.843)
C6: at (-1.207, -1.159, -0.296)
N7: at (-2.322, -1.876, 0.296)
H8: at (3.339, 1.482, -1.255)
H9: at (2.423, 2.986, -1.163)
H10: at (2.199, 1.899, -2.533)
H11: at (-1.422, 0.636, 0.851)
H12: at (0.693, -1.188, 1.658)
H13: at (0.101, 0.059, 2.503)
H14: at (-0.409, -1.870, -0.520)
H15: at (-1.521, -0.725, -1.245)
H16: at (-2.081, -2.119, 1.249)
H17: at (-3.133, -1.273, 0.350)

Triple bond: C2#C3

C4 [C@H]: H11, N5, C6 anticlockwise seen from C3

# NC/C=C(/Br)C1CC1

N1: at (0.886, 1.707, -1.925)
C2: at (0.209, 1.735, -0.628)
C3: at (-1.045, 0.911, -0.565)
C4: at (-1.235, -0.136, 0.240)
Br5: at (-2.940, -1.003, 0.196)
C6: at (-0.297, -0.713, 1.229)
C7: at (0.125, -2.149, 1.099)
C8: at (1.117, -1.056, 0.837)
H9: at (1.053, 0.748, -2.204)
H10: at (0.290, 2.108, -2.638)
H11: at (-0.042, 2.775, -0.414)
H12: at (0.912, 1.418, 0.139)
H13: at (-1.845, 1.200, -1.236)
H14: at (-0.445, -0.362, 2.243)
H15: at (0.217, -2.726, 2.006)
H16: at (-0.256, -2.691, 0.246)
H17: at (1.403, -0.886, -0.189)
H18: at (1.895, -0.878, 1.564)

Double bond: C3=C4

C3=C4 E: C2 and Br5 on opposite sides

# S[C@H]1CC[C@H](c2ccco2)C1

S1: at (0.840, 2.920, -1.745)
C2: at (-0.602, 2.042, -1.056)
C3: at (-0.907, 0.854, -1.970)
C4: at (0.098, -0.234, -1.554)
C5: at (0.548, 0.125, -0.110)
C6: at (0.413, -0.990, 0.859)
C7: at (1.291, -1.645, 1.659)
C8: at (0.539, -2.639, 2.367)
C9: at (-0.738, -2.512, 1.941)
O10: at (-0.839, -1.513, 1.021)
C11: at (-0.293, 1.359, 0.271)
H12: at (1.076, 3.698, -0.682)
H13: at (-1.432, 2.740, -0.989)
H14: at (-0.853, 1.106, -3.028)
H15: at (-1.925, 0.524, -1.758)
H16: at (0.962, -0.239, -2.216)
H17: at (-0.353, -1.223, -1.593)
H18: at (1.599, 0.405, -0.124)
H19: at (2.345, -1.441, 1.734)
H20: at (0.902, -3.348, 3.090)
H21: at (-1.651, -3.027, 2.178)
H22: at (0.216, 2.003, 0.987)
H23: at (-1.235, 1.034, 0.716)

Aromatic bonds: C6:C7, C6:O10, C7:C8, C8:C9, C9:O10

C5 [C@H]: H18, C6, C11 anticlockwise seen from C4

# C[Si](C)(C)[C@H](O)/C=C\C(N)=O

C1: at (1.958, -1.797, 0.644)
Si2: at (0.139, -1.400, 0.455)
C3: at (-0.330, -1.350, -1.348)
C4: at (-0.900, -2.635, 1.384)
C5: at (-0.228, 0.313, 1.237)
O6: at (-1.618, 0.581, 1.178)
C7: at (0.691, 1.338, 0.684)
C8: at (0.544, 2.248, -0.295)
C9: at (-0.638, 2.469, -1.155)
N10: at (-0.541, 3.554, -1.963)
O11: at (-1.622, 1.737, -1.214)
H12: at (2.578, -1.110, 0.068)
H13: at (2.272, -1.742, 1.688)
H14: at (2.168, -2.807, 0.291)
H15: at (0.266, -0.613, -1.888)
H16: at (-0.164, -2.323, -1.813)
H17: at (-1.378, -1.082, -1.474)
H18: at (-0.818, -3.630, 0.945)
H19: at (-1.947, -2.334, 1.362)
H20: at (-0.591, -2.703, 2.429)
H21: at (0.015, 0.209, 2.299)
H22: at (-1.809, 0.902, 0.279)
H23: at (1.679, 1.306, 1.135)
H24: at (1.397, 2.880, -0.514)
H25: at (-1.328, 3.778, -2.544)
H26: at (0.207, 4.212, -1.874)

Double bonds: C7=C8, C9=O11

C5 [C@H]: H21, O6, C7 anticlockwise seen from Si2
C7=C8 Z: C5 and C9 on the same side